# Conformers of OCC/N=C\CS, calculated (gas phase, atoms numbered as in the SMILES, hydrogens last, ±0.1 kcal/mol)

| conformer | shape | energy above the lowest (kcal/mol) |
| --- | --- | --- |
| 1 | H8-O1-C2-C3 -54°; O1-C2-C3-N4 57°; C2-C3-N4-C5 -173°; N4-C5-C6-S7 108°; C5-C6-S7-H16 -58° | 0.00 |
| 2 | H8-O1-C2-C3 -51°; O1-C2-C3-N4 57°; C2-C3-N4-C5 169°; N4-C5-C6-S7 -89°; C5-C6-S7-H16 -55°; hydrogen bond O1-H···N4 2.29 Å | 0.42 |
| 3 | H8-O1-C2-C3 175°; O1-C2-C3-N4 -71°; C2-C3-N4-C5 102°; N4-C5-C6-S7 -117°; C5-C6-S7-H16 64° | 0.45 |
| 4 | H8-O1-C2-C3 -70°; O1-C2-C3-N4 64°; C2-C3-N4-C5 -108°; N4-C5-C6-S7 -98°; C5-C6-S7-H16 58° | 0.64 |
| 5 | H8-O1-C2-C3 -169°; O1-C2-C3-N4 71°; C2-C3-N4-C5 -97°; N4-C5-C6-S7 -109°; C5-C6-S7-H16 59° | 1.24 |